Calculated enthalpies of isomers of C6H8F3N3O2 (isolated molecules, 298.15 K, ±0.6 kcal/mol)

isomer: enthalpy above the lowest of these (kcal/mol)
N#CC[C@@H](N)C(=O)NCOC(F)(F)F: 0.0
COc1ncn([C@@H](CO)C(F)(F)F)n1: 25.2
CC(C)N(O)c1noc(C(F)(F)F)n1: 73.8